Computed conformers (isolated molecules, atoms numbered as in the SMILES, hydrogens last, ±0.4 kJ/mol)

N[C@@H](CNCC(=O)c1ccc(Cl)cc1)[N+](=O)[O-]:

| conformer | shape | energy above the lowest (kJ/mol) |
| --- | --- | --- |
| 1 | H18-N1-C2-C3 -60°; N1-C2-C3-N4 -63°; C2-C3-N4-C5 175°; C3-N4-C5-C6 -73°; N4-C5-C6-O7 -6° | 0.00 |
| 2 | H18-N1-C2-C3 -61°; N1-C2-C3-N4 48°; C2-C3-N4-C5 -107°; C3-N4-C5-C6 -72°; N4-C5-C6-O7 -6° | 0.74 |
| 3 | H18-N1-C2-C3 176°; N1-C2-C3-N4 170°; C2-C3-N4-C5 80°; C3-N4-C5-C6 74°; N4-C5-C6-O7 7° | 5.03 |
| 4 | H18-N1-C2-C3 179°; N1-C2-C3-N4 49°; C2-C3-N4-C5 -97°; C3-N4-C5-C6 -127°; N4-C5-C6-O7 4°; hydrogen bond N4-H···O7 2.09 Å | 5.14 |
| 5 | H18-N1-C2-C3 179°; N1-C2-C3-N4 -164°; C2-C3-N4-C5 -61°; C3-N4-C5-C6 99°; N4-C5-C6-O7 8° | 9.82 |

NC(CO)(CO)Sc1cc(S)cc(/C=C/c2nccs2)c1:

| conformer | shape | energy above the lowest (kJ/mol) |
| --- | --- | --- |
| 1 | H22-N1-C2-C3 79°; N1-C2-C3-O4 51°; C2-C3-O4-H26 -41°; N1-C2-C5-O6 44°; C2-C5-O6-H29 78°; hydrogen bond O4-H···N1 2.18 Å | 0.00 |
| 2 | H22-N1-C2-C3 -144°; N1-C2-C3-O4 -177°; C2-C3-O4-H26 49°; N1-C2-C5-O6 46°; C2-C5-O6-H29 65°; hydrogen bond N1-H···O6 2.28 Å | 8.01 |
| 3 | H22-N1-C2-C3 -51°; N1-C2-C3-O4 180°; C2-C3-O4-H26 47°; N1-C2-C5-O6 55°; C2-C5-O6-H29 -37°; hydrogen bond O6-H···N1 2.24 Å | 9.27 |
| 4 | H22-N1-C2-C3 -64°; N1-C2-C3-O4 47°; C2-C3-O4-H26 56°; N1-C2-C5-O6 -65°; C2-C5-O6-H29 169°; hydrogen bond O4-H···O6 2.02 Å | 9.39 |
| 5 | H22-N1-C2-C3 -162°; N1-C2-C3-O4 52°; C2-C3-O4-H26 56°; N1-C2-C5-O6 -62°; C2-C5-O6-H29 180°; hydrogen bond O4-H···O6 2.02 Å | 11.15 |

NC(CO)(CO)Sc1cc(S)cc(/C=C\c2nccs2)c1:

| conformer | shape | energy above the lowest (kJ/mol) |
| --- | --- | --- |
| 1 | H22-N1-C2-C3 -42°; N1-C2-C3-O4 52°; C2-C3-O4-H26 62°; N1-C2-C5-O6 54°; C2-C5-O6-H29 -43°; hydrogen bond O6-H···N1 2.24 Å | 0.00 |
| 2 | H22-N1-C2-C3 -68°; N1-C2-C3-O4 180°; C2-C3-O4-H26 -100°; N1-C2-C5-O6 -55°; C2-C5-O6-H29 -66°; hydrogen bond O4-H···N17 2.05 Å | 7.76 |
| 3 | H22-N1-C2-C3 -43°; N1-C2-C3-O4 45°; C2-C3-O4-H26 108°; N1-C2-C5-O6 -48°; C2-C5-O6-H29 68°; hydrogen bond O4-H···N17 1.98 Å | 11.43 |
| 4 | H22-N1-C2-C3 178°; N1-C2-C3-O4 -52°; C2-C3-O4-H26 40°; N1-C2-C5-O6 -44°; C2-C5-O6-H29 83°; hydrogen bond N1-H···N17 2.28 Å; hydrogen bond O4-H···N1 2.20 Å | 17.87 |
| 5 | H22-N1-C2-C3 42°; N1-C2-C3-O4 -57°; C2-C3-O4-H26 -54°; N1-C2-C5-O6 58°; C2-C5-O6-H29 -66°; hydrogen bond O4-H···O6 2.04 Å | 20.60 |

N[C@@H](CO)[C@]1(N(O)CS(N)(=O)=O)C[C@@]1(OC(F)(F)F)C(F)(F)F:

| conformer | shape | energy above the lowest (kJ/mol) |
| --- | --- | --- |
| 1 | H24-N1-C2-C3 -80°; N1-C2-C3-O4 -57°; C2-C3-O4-H29 42°; N1-C2-C5-N6 -74°; C2-C5-N6-O7 47°; hydrogen bond N1-H···O7 2.24 Å; hydrogen bond O4-H···N1 2.21 Å | 0.00 |
| 2 | H24-N1-C2-C3 59°; N1-C2-C3-O4 180°; C2-C3-O4-H29 168°; N1-C2-C5-N6 -74°; C2-C5-N6-O7 44°; hydrogen bond N1-H···O7 2.17 Å; hydrogen bond O7-H···O11 2.09 Å | 6.81 |
| 3 | H24-N1-C2-C3 -69°; N1-C2-C3-O4 -59°; C2-C3-O4-H29 42°; N1-C2-C5-N6 -74°; C2-C5-N6-O7 -71°; hydrogen bond O4-H···N1 2.25 Å; hydrogen bond O7-H···O11 2.08 Å | 12.16 |
| 4 | H24-N1-C2-C3 -64°; N1-C2-C3-O4 -179°; C2-C3-O4-H29 169°; N1-C2-C5-N6 -72°; C2-C5-N6-O7 48°; hydrogen bond N1-H···O7 2.18 Å; hydrogen bond O7-H···O12 2.29 Å | 15.02 |
| 5 | H24-N1-C2-C3 76°; N1-C2-C3-O4 52°; C2-C3-O4-H29 -174°; N1-C2-C5-N6 51°; C2-C5-N6-O7 -78°; hydrogen bond O7-H···N1 1.94 Å | 18.59 |

N[C@@H](CO)[C@]1(N(O)CS(N)(=O)=O)C[C@]1(OC(F)(F)F)C(F)(F)F:

| conformer | shape | energy above the lowest (kJ/mol) |
| --- | --- | --- |
| 1 | H24-N1-C2-C3 164°; N1-C2-C3-O4 178°; C2-C3-O4-H29 -81°; N1-C2-C5-N6 -68°; C2-C5-N6-O7 -72°; hydrogen bond O4-H···O7 2.04 Å | 0.00 |
| 2 | H24-N1-C2-C3 -43°; N1-C2-C3-O4 -171°; C2-C3-O4-H29 -176°; N1-C2-C5-N6 -58°; C2-C5-N6-O7 -144°; hydrogen bond O7-H···O11 2.13 Å | 10.69 |
| 3 | H24-N1-C2-C3 174°; N1-C2-C3-O4 45°; C2-C3-O4-H29 -28°; N1-C2-C5-N6 -70°; C2-C5-N6-O7 -142°; hydrogen bond O4-H···N1 2.25 Å; hydrogen bond O4-H···O11 2.11 Å; hydrogen bond N10-H···O4 2.14 Å | 11.28 |
| 4 | H24-N1-C2-C3 59°; N1-C2-C3-O4 66°; C2-C3-O4-H29 -49°; N1-C2-C5-N6 -57°; C2-C5-N6-O7 -119° | 20.38 |
| 5 | H24-N1-C2-C3 -77°; N1-C2-C3-O4 -58°; C2-C3-O4-H29 43°; N1-C2-C5-N6 39°; C2-C5-N6-O7 -150°; hydrogen bond N1-H···O12 2.23 Å; hydrogen bond O4-H···N1 2.16 Å | 25.39 |

N[C@@H](CO)[C@@H]1C[C@H](F)[C@H]2C[C@@H]12:

| conformer | shape | energy above the lowest (kJ/mol) |
| --- | --- | --- |
| 1 | H12-N1-C2-C3 -76°; N1-C2-C3-O4 -53°; C2-C3-O4-H17 38°; N1-C2-C5-C6 70°; hydrogen bond O4-H···N1 2.16 Å | 0.00 |
| 2 | H12-N1-C2-C3 -160°; N1-C2-C3-O4 -51°; C2-C3-O4-H17 67°; N1-C2-C5-C6 75° | 6.96 |
| 3 | H12-N1-C2-C3 -169°; N1-C2-C3-O4 51°; C2-C3-O4-H17 92°; N1-C2-C5-C6 -66° | 7.51 |
| 4 | H12-N1-C2-C3 -66°; N1-C2-C3-O4 -55°; C2-C3-O4-H17 -73°; N1-C2-C5-C6 174° | 9.28 |
| 5 | H12-N1-C2-C3 -63°; N1-C2-C3-O4 -62°; C2-C3-O4-H17 176°; N1-C2-C5-C6 -68° | 12.43 |